Reaction enthalpies from bond strengths (computed, gas phase, 298.15 K, bond dissociation enthalpies in kcal/mol, from a machine-learned potential, ±0.6 kcal/mol)

CC(C)(C)c1c[nH]c2cc(Cl)ccc12 + F (hydrogen fluoride) → CF (fluoromethane) + CC(C)c1c[nH]c2cc(Cl)ccc12
Broken: C-C in CC(C)(C)c1c[nH]c2cc(Cl)ccc12 77.1, F-H in F (hydrogen fluoride) 136.3
Formed: C-F in CF (fluoromethane) 110.3, C-H in CC(C)c1c[nH]c2cc(Cl)ccc12 86.8
ΔH = 213.4 - 197.1 = 16.3 kcal/mol

CC(C)(C)c1ccc2c(C(F)(F)F)c[nH]c2c1 + CCl (chloromethane) → CC (ethane) + CC(C)(Cl)c1ccc2c(C(F)(F)F)c[nH]c2c1
Broken: C-C in CC(C)(C)c1ccc2c(C(F)(F)F)c[nH]c2c1 75.6, C-Cl in CCl (chloromethane) 83.6
Formed: C-C in CC (ethane) 90.0, C-Cl in CC(C)(Cl)c1ccc2c(C(F)(F)F)c[nH]c2c1 72.3
ΔH = 159.2 - 162.3 = -3.1 kcal/mol

CC(C)(C)c1ccc2c(C(N)=O)c[nH]c2c1 + S (hydrogen sulfide) → CC(C)(C)S + NC(=O)c1c[nH]c2ccccc12
Broken: C-C in CC(C)(C)c1ccc2c(C(N)=O)c[nH]c2c1 98.9, S-H in S (hydrogen sulfide) 90.9
Formed: C-S in CC(C)(C)S 73.0, C-H in NC(=O)c1c[nH]c2ccccc12 113.2
ΔH = 189.8 - 186.2 = 3.6 kcal/mol